Calculated tautomeric equilibria (isolated molecules, 298.15 K, machine-learned potential, ±0.5 kcal/mol)

tautomer A	tautomer B	ΔH (A to B) (kcal/mol)	ΔG (A to B) (kcal/mol)
CCC(=NO)c1ccc(OC)cc1	CCC(N=O)c1ccc(OC)cc1	18.2	17.5
CCCC=NO	CCCCN=O	15.4	15.1
CN(C)C(CS(C)=O)=NO	CN(C)C(CS(C)=O)N=O	23.1	22.6
CN(C)CC=NO	CN(C)CCN=O	15.8	15.7
C=C(O)NC(C=C(O)OC)=NO	COC(=O)CC(N=O)NC(C)=O	-26.0	-27.1
COC(O)=CC(=NO)NC(C)=O	COC(=O)CC(N=O)NC(C)=O	2.3	2.2
COC(=O)CC(N=O)N=C(C)O	COC(=O)CC(N=O)NC(C)=O	-13.8	-13.9
C=C(O)NC(CC(=O)OC)N=O	COC(=O)CC(N=O)NC(C)=O	-25.8	-26.8
COC(O)=CC(N=O)[N+](=O)[O-]	COC(=O)CC(N=O)[N+](=O)[O-]	-22.3	-22.8
COC(O)=CC(=NO)[N+](=O)[O-]	COC(=O)CC(N=O)[N+](=O)[O-]	-3.1	-4.0
COC(=O)C=C(NO)[N+](=O)[O-]	COC(=O)CC(N=O)[N+](=O)[O-]	7.3	5.9
COC(O)=CC(N=O)=[N+]([O-])O	COC(=O)CC(N=O)[N+](=O)[O-]	-22.7	-24.3
COC(O)=CCN=O	COC(=O)CCN=O	-24.7	-25.6
COC(O)=CC=NO	COC(=O)CCN=O	-0.8	-1.2
COC(=O)C=CNO	COC(=O)CCN=O	7.3	6.9
COC(=O)CC=NO	COC(=O)CCN=O	14.2	14.6
COC(CN)=NO	COC(CN)N=O	20.6	20.4